**Computed electron affinities of radicals (gas phase, 298.15 K, ±0.5 kcal/mol)**

| radical | anion | electron affinity (kcal/mol) |
| --- | --- | --- |
| [CH2]C(=O)c1cccc(NCCN)c1 | [CH2-]C(=O)c1cccc(NCCN)c1 | 45.3 |
| CC(=O)c1cccc([N]CCN)c1 | CC(=O)c1cccc([N-]CCN)c1 | 47.6 |
| CC(=O)c1cccc(NCC[NH])c1 | CC(=O)c1cccc(NCC[NH-])c1 | 36.4 |
| [O]CC1CN(Cc2ccc(C(F)F)cc2)C1 | [O-]CC1CN(Cc2ccc(C(F)F)cc2)C1 | 52.8 |
| [C]#CC(N)(O)CNC(C)=O | [C-]#CC(N)(O)CNC(C)=O | 81.6 |
| C#CC([NH])(O)CNC(C)=O | C#CC([NH-])(O)CNC(C)=O | 47.3 |
| C#CC(N)([O])CNC(C)=O | C#CC(N)([O-])CNC(C)=O | 70.6 |
| C#CC(N)(O)C[N]C(C)=O | C#CC(N)(O)C[N-]C(C)=O | 78.0 |
| C#CC(N)(O)CNC([CH2])=O | C#CC(N)(O)CNC([CH2-])=O | 48.9 |
| CCc1cccc(C([O])=O)c1-c1ccccc1 | CCc1cccc(C(=O)[O-])c1-c1ccccc1 | 80.8 |
| [NH]C(=O)c1cccc(Cl)n1 | [NH-]C(=O)c1cccc(Cl)n1 | 73.1 |